## Electron affinities of radicals, calculated (isolated molecules, 298.15 K, ±0.6 kcal/mol)

| radical | anion | electron affinity (kcal/mol) |
| --- | --- | --- |
| CSc1c(C[NH])cccc1C(=O)O | CSc1c(C[NH-])cccc1C(=O)O | 33.2 |
| CS(=O)(=O)c1cccc(C[NH])c1C#N | CS(=O)(=O)c1cccc(C[NH-])c1C#N | 41.1 |
| [CH2]S(=O)(=O)c1cccc(O)c1CN | [CH2-]S(=O)(=O)c1cccc(O)c1CN | 57.6 |
| [CH2]S(=O)(=O)c1cccc(Cl)c1F | [CH2-]S(=O)(=O)c1cccc(Cl)c1F | 61.4 |
| [CH2]S(=O)(=O)c1cccc(CN)c1C#N | [CH2-]S(=O)(=O)c1cccc(CN)c1C#N | 63.8 |
| [CH2]S(=O)(=O)c1cccc(CN)c1C=O | [CH2-]S(=O)(=O)c1cccc(CN)c1C=O | 64.0 |
| CS(=O)(=O)c1cccc([O])c1CN | CS(=O)(=O)c1cccc([O-])c1CN | 69.5 |
| CSc1c(CN)cccc1C([O])=O | CSc1c(CN)cccc1C(=O)[O-] | 78.1 |